Bond lengths and angles (calculated, isolated molecules, atoms numbered as in the SMILES, hydrogens last)

COC[P@@](C)[C@@]1(OC)CN[C@@H]2CCC[C@]21NN

{"bond": "C1-O2", "length_angstrom": 1.410}
{"bond": "O2-C3", "length_angstrom": 1.413}
{"bond": "C3-P4", "length_angstrom": 1.874}
{"bond": "P4-C5", "length_angstrom": 1.837}
{"bond": "P4-C6", "length_angstrom": 1.876}
{"bond": "C6-O7", "length_angstrom": 1.424}
{"bond": "O7-C8", "length_angstrom": 1.409}
{"bond": "C6-C9", "length_angstrom": 1.571}
{"bond": "C9-N10", "length_angstrom": 1.478}
{"bond": "N10-C11", "length_angstrom": 1.455}
{"bond": "C11-C12", "length_angstrom": 1.515}
{"bond": "C12-C13", "length_angstrom": 1.559}
{"bond": "C13-C14", "length_angstrom": 1.557}
{"bond": "C14-C15", "length_angstrom": 1.524}
{"bond": "C15-N16", "length_angstrom": 1.464}
{"bond": "N16-N17", "length_angstrom": 1.422}
{"bond": "C15-C6", "length_angstrom": 1.566}
{"bond": "C15-C11", "length_angstrom": 1.523}

{"angle": "C1-O2-C3", "value_degrees": 112.0}
{"angle": "O2-C3-P4", "value_degrees": 111.9}
{"angle": "C3-P4-C5", "value_degrees": 101.9}
{"angle": "C3-P4-C6", "value_degrees": 103.8}
{"angle": "C5-P4-C6", "value_degrees": 100.6}
{"angle": "P4-C6-O7", "value_degrees": 115.2}
{"angle": "P4-C6-C9", "value_degrees": 109.7}
{"angle": "P4-C6-C15", "value_degrees": 109.3}
{"angle": "O7-C6-C9", "value_degrees": 112.5}
{"angle": "O7-C6-C15", "value_degrees": 107.5}
{"angle": "C9-C6-C15", "value_degrees": 101.6}
{"angle": "C6-O7-C8", "value_degrees": 117.6}
{"angle": "C6-C9-N10", "value_degrees": 106.4}
{"angle": "C9-N10-C11", "value_degrees": 102.5}

COC[P@@](C)[C@@]1(OC)CN[C@H]2CCC[C@@]21NN

{"bond": "C1-O2", "length_angstrom": 1.413}
{"bond": "O2-C3", "length_angstrom": 1.413}
{"bond": "C3-P4", "length_angstrom": 1.859}
{"bond": "P4-C5", "length_angstrom": 1.833}
{"bond": "P4-C6", "length_angstrom": 1.869}
{"bond": "C6-O7", "length_angstrom": 1.431}
{"bond": "O7-C8", "length_angstrom": 1.417}
{"bond": "C6-C9", "length_angstrom": 1.564}
{"bond": "C9-N10", "length_angstrom": 1.491}
{"bond": "N10-C11", "length_angstrom": 1.460}
{"bond": "C11-C12", "length_angstrom": 1.513}
{"bond": "C12-C13", "length_angstrom": 1.559}
{"bond": "C13-C14", "length_angstrom": 1.560}
{"bond": "C14-C15", "length_angstrom": 1.517}
{"bond": "C15-N16", "length_angstrom": 1.468}
{"bond": "N16-N17", "length_angstrom": 1.430}
{"bond": "C15-C6", "length_angstrom": 1.552}
{"bond": "C15-C11", "length_angstrom": 1.529}

{"angle": "C1-O2-C3", "value_degrees": 112.5}
{"angle": "O2-C3-P4", "value_degrees": 113.8}
{"angle": "C3-P4-C5", "value_degrees": 96.5}
{"angle": "C3-P4-C6", "value_degrees": 99.0}
{"angle": "C5-P4-C6", "value_degrees": 100.3}
{"angle": "P4-C6-O7", "value_degrees": 110.5}
{"angle": "P4-C6-C9", "value_degrees": 110.7}
{"angle": "P4-C6-C15", "value_degrees": 114.4}
{"angle": "O7-C6-C9", "value_degrees": 114.3}
{"angle": "O7-C6-C15", "value_degrees": 107.1}
{"angle": "C9-C6-C15", "value_degrees": 99.6}
{"angle": "C6-O7-C8", "value_degrees": 119.1}
{"angle": "C6-C9-N10", "value_degrees": 108.0}
{"angle": "C9-N10-C11", "value_degrees": 104.0}

COC[P@@](C)[C@@]1(OC)CN[C@H]2CCC[C@]21NN

{"bond": "C1-O2", "length_angstrom": 1.413}
{"bond": "O2-C3", "length_angstrom": 1.411}
{"bond": "C3-P4", "length_angstrom": 1.866}
{"bond": "P4-C5", "length_angstrom": 1.842}
{"bond": "P4-C6", "length_angstrom": 1.885}
{"bond": "C6-O7", "length_angstrom": 1.431}
{"bond": "O7-C8", "length_angstrom": 1.412}
{"bond": "C6-C9", "length_angstrom": 1.537}
{"bond": "C9-N10", "length_angstrom": 1.461}
{"bond": "N10-C11", "length_angstrom": 1.470}
{"bond": "C11-C12", "length_angstrom": 1.537}
{"bond": "C12-C13", "length_angstrom": 1.526}
{"bond": "C13-C14", "length_angstrom": 1.526}
{"bond": "C14-C15", "length_angstrom": 1.531}
{"bond": "C15-N16", "length_angstrom": 1.458}
{"bond": "N16-N17", "length_angstrom": 1.430}
{"bond": "C15-C6", "length_angstrom": 1.568}
{"bond": "C15-C11", "length_angstrom": 1.569}

{"angle": "C1-O2-C3", "value_degrees": 112.5}
{"angle": "O2-C3-P4", "value_degrees": 112.9}
{"angle": "C3-P4-C5", "value_degrees": 97.4}
{"angle": "C3-P4-C6", "value_degrees": 103.3}
{"angle": "C5-P4-C6", "value_degrees": 102.4}
{"angle": "P4-C6-O7", "value_degrees": 113.9}
{"angle": "P4-C6-C9", "value_degrees": 113.4}
{"angle": "P4-C6-C15", "value_degrees": 113.4}
{"angle": "O7-C6-C9", "value_degrees": 111.1}
{"angle": "O7-C6-C15", "value_degrees": 103.8}
{"angle": "C9-C6-C15", "value_degrees": 99.9}
{"angle": "C6-O7-C8", "value_degrees": 117.4}
{"angle": "C6-C9-N10", "value_degrees": 105.5}
{"angle": "C9-N10-C11", "value_degrees": 105.2}

COC[P@@](C)[C@@]12CCC[C@@]13C[C@H](C)C[C@H](OC)[C@@H]3CC2

{"bond": "C1-O2", "length_angstrom": 1.410}
{"bond": "O2-C3", "length_angstrom": 1.414}
{"bond": "C3-P4", "length_angstrom": 1.848}
{"bond": "P4-C5", "length_angstrom": 1.836}
{"bond": "P4-C6", "length_angstrom": 1.858}
{"bond": "C6-C7", "length_angstrom": 1.547}
{"bond": "C7-C8", "length_angstrom": 1.520}
{"bond": "C8-C9", "length_angstrom": 1.522}
{"bond": "C9-C10", "length_angstrom": 1.548}
{"bond": "C10-C11", "length_angstrom": 1.540}
{"bond": "C11-C12", "length_angstrom": 1.545}
{"bond": "C12-C13", "length_angstrom": 1.522}
{"bond": "C12-C14", "length_angstrom": 1.529}
{"bond": "C14-C15", "length_angstrom": 1.540}
{"bond": "C15-O16", "length_angstrom": 1.419}
{"bond": "O16-C17", "length_angstrom": 1.408}
{"bond": "C15-C18", "length_angstrom": 1.521}
{"bond": "C18-C19", "length_angstrom": 1.518}
{"bond": "C19-C20", "length_angstrom": 1.529}
{"bond": "C10-C6", "length_angstrom": 1.594}
{"bond": "C20-C6", "length_angstrom": 1.557}
{"bond": "C18-C10", "length_angstrom": 1.535}

{"angle": "C1-O2-C3", "value_degrees": 111.2}
{"angle": "O2-C3-P4", "value_degrees": 114.7}
{"angle": "C3-P4-C5", "value_degrees": 99.0}
{"angle": "C3-P4-C6", "value_degrees": 106.1}
{"angle": "C5-P4-C6", "value_degrees": 101.1}
{"angle": "P4-C6-C7", "value_degrees": 116.2}
{"angle": "P4-C6-C10", "value_degrees": 113.8}
{"angle": "P4-C6-C20", "value_degrees": 105.8}
{"angle": "C7-C6-C10", "value_degrees": 105.2}
{"angle": "C7-C6-C20", "value_degrees": 110.8}
{"angle": "C10-C6-C20", "value_degrees": 104.5}
{"angle": "C6-C7-C8", "value_degrees": 104.8}
{"angle": "C7-C8-C9", "value_degrees": 101.8}
{"angle": "C8-C9-C10", "value_degrees": 104.1}

COC[P@@](C)[C@@]12CCC[C@]13C[C@H](C)C[C@@H](OC)[C@@H]3CC2

{"bond": "C1-O2", "length_angstrom": 1.411}
{"bond": "O2-C3", "length_angstrom": 1.413}
{"bond": "C3-P4", "length_angstrom": 1.844}
{"bond": "P4-C5", "length_angstrom": 1.843}
{"bond": "P4-C6", "length_angstrom": 1.906}
{"bond": "C6-C7", "length_angstrom": 1.530}
{"bond": "C7-C8", "length_angstrom": 1.557}
{"bond": "C8-C9", "length_angstrom": 1.562}
{"bond": "C9-C10", "length_angstrom": 1.529}
{"bond": "C10-C11", "length_angstrom": 1.548}
{"bond": "C11-C12", "length_angstrom": 1.528}
{"bond": "C12-C13", "length_angstrom": 1.521}
{"bond": "C12-C14", "length_angstrom": 1.523}
{"bond": "C14-C15", "length_angstrom": 1.518}
{"bond": "C15-O16", "length_angstrom": 1.425}
{"bond": "O16-C17", "length_angstrom": 1.408}
{"bond": "C15-C18", "length_angstrom": 1.524}
{"bond": "C18-C19", "length_angstrom": 1.559}
{"bond": "C19-C20", "length_angstrom": 1.560}
{"bond": "C10-C6", "length_angstrom": 1.555}
{"bond": "C20-C6", "length_angstrom": 1.528}
{"bond": "C18-C10", "length_angstrom": 1.528}

{"angle": "C1-O2-C3", "value_degrees": 111.3}
{"angle": "O2-C3-P4", "value_degrees": 113.4}
{"angle": "C3-P4-C5", "value_degrees": 96.2}
{"angle": "C3-P4-C6", "value_degrees": 101.1}
{"angle": "C5-P4-C6", "value_degrees": 107.3}
{"angle": "P4-C6-C7", "value_degrees": 105.8}
{"angle": "P4-C6-C10", "value_degrees": 110.2}
{"angle": "P4-C6-C20", "value_degrees": 111.9}
{"angle": "C7-C6-C10", "value_degrees": 100.4}
{"angle": "C7-C6-C20", "value_degrees": 125.0}
{"angle": "C10-C6-C20", "value_degrees": 102.4}
{"angle": "C6-C7-C8", "value_degrees": 102.7}
{"angle": "C7-C8-C9", "value_degrees": 107.1}
{"angle": "C8-C9-C10", "value_degrees": 102.6}

COC[P@@](C)[C@@H]1C[C@H]1C(F)F

{"bond": "C1-O2", "length_angstrom": 1.412}
{"bond": "O2-C3", "length_angstrom": 1.411}
{"bond": "C3-P4", "length_angstrom": 1.841}
{"bond": "P4-C5", "length_angstrom": 1.834}
{"bond": "P4-C6", "length_angstrom": 1.814}
{"bond": "C6-C7", "length_angstrom": 1.507}
{"bond": "C7-C8", "length_angstrom": 1.496}
{"bond": "C8-C9", "length_angstrom": 1.484}
{"bond": "C9-F10", "length_angstrom": 1.361}
{"bond": "C9-F11", "length_angstrom": 1.363}
{"bond": "C8-C6", "length_angstrom": 1.507}

{"angle": "C1-O2-C3", "value_degrees": 111.5}
{"angle": "O2-C3-P4", "value_degrees": 112.0}
{"angle": "C3-P4-C5", "value_degrees": 100.0}
{"angle": "C3-P4-C6", "value_degrees": 98.0}
{"angle": "C5-P4-C6", "value_degrees": 100.0}
{"angle": "P4-C6-C7", "value_degrees": 119.6}
{"angle": "P4-C6-C8", "value_degrees": 117.3}
{"angle": "C7-C6-C8", "value_degrees": 59.5}
{"angle": "C6-C7-C8", "value_degrees": 60.3}
{"angle": "C7-C8-C9", "value_degrees": 118.8}
{"angle": "C7-C8-C6", "value_degrees": 60.2}
{"angle": "C9-C8-C6", "value_degrees": 117.2}
{"angle": "C8-C9-F10", "value_degrees": 110.9}
{"angle": "C8-C9-F11", "value_degrees": 110.4}